Computed geometry and vibrations (isolated molecules, Å, at the energy minimum)

CC(C)[C@@H]1CCO[C@@H](NCc2c[nH]nn2)C1, C11H20N4O

Harmonic vibrations (cm^-1): 29, 39, 45, 63, 84, 134, 172, 200, 232, 245, 249, 259, 298, 328, 330, 352, 414, 431, 467, 523, 552, 578, 596, 648, 679, 707, 725, 772, 805, 812, 841, 864, 899, 913, 928, 954, 974, 986, 988, 1026, 1034, 1045, 1058, 1072, 1085, 1108, 1114, 1128, 1163, 1175, 1194, 1213, 1218, 1258, 1261, 1284, 1306, 1314, 1316, 1326, 1357, 1362, 1371, 1377, 1381, 1399, 1405, 1406, 1416, 1420, 1427, 1476, 1479, 1490, 1494, 1495, 1505, 1514, 1515, 1518, 1518, 1603, 2983, 3005, 3007, 3030, 3031, 3037, 3050, 3054, 3069, 3080, 3096, 3101, 3104, 3107, 3109, 3112, 3117, 3292, 3554, 3670
Zero-point energy: 833 kJ/mol
Entropy at 298.15 K (vibrations below 60 cm^-1 counted as 60): 522.5 J/(mol K)
Rotational constants (GHz): 1.184, 0.274, 0.265

36
CC(C)[C@@H]1CCO[C@@H](NCc2c[nH]nn2)C1 C11H20N4O
C -0.4958 1.7076 -3.4026
C -0.0170 2.1579 -2.0258
C -0.8704 3.3201 -1.5287
C 0.0449 1.0250 -0.9897
C 1.1054 -0.0241 -1.3132
C 1.1370 -1.0840 -0.2271
O -0.1293 -1.7087 -0.0703
C -1.1764 -0.7919 0.2740
N -1.0949 -0.2261 1.5916
C -1.0088 -1.1799 2.6896
C 0.3526 -1.7506 2.9322
C 0.8551 -3.0082 2.7242
N 2.1531 -2.9054 3.0820
N 2.4571 -1.6652 3.4887
N 1.3635 -0.9634 3.4009
C -1.2872 0.3053 -0.7783
H -0.4375 2.5372 -4.1072
H 0.1050 0.8914 -3.8018
H -1.5351 1.3794 -3.3705
H 1.0098 2.5239 -2.1343
H -0.8221 4.1580 -2.2242
H -0.5324 3.6708 -0.5530
H -1.9177 3.0299 -1.4383
H 0.3375 1.5006 -0.0444
H 2.0901 0.4419 -1.3993
H 0.8782 -0.5052 -2.2670
H 1.8307 -1.8864 -0.4733
H 1.4626 -0.6399 0.7208
H -2.0670 -1.4210 0.2523
H -0.3701 0.4734 1.6728
H -1.3349 -0.6768 3.5999
H -1.7134 -1.9875 2.4902
H 0.4204 -3.9131 2.3438
H 2.8697 -3.6086 3.0785
H -1.5870 -0.1708 -1.7134
H -2.0760 0.9945 -0.4789

CC(C)[C@@H]1CCO[C@H](NCc2c[nH]nn2)C1, C11H20N4O

Harmonic vibrations (cm^-1): 26, 29, 41, 55, 104, 137, 149, 211, 228, 236, 250, 269, 291, 298, 323, 363, 417, 464, 473, 500, 536, 572, 582, 613, 659, 696, 726, 795, 809, 816, 845, 884, 915, 929, 966, 977, 982, 984, 990, 1029, 1031, 1058, 1063, 1086, 1091, 1107, 1126, 1130, 1172, 1190, 1199, 1210, 1219, 1254, 1265, 1270, 1283, 1296, 1310, 1329, 1340, 1351, 1369, 1373, 1386, 1402, 1406, 1410, 1414, 1420, 1426, 1475, 1488, 1494, 1496, 1504, 1505, 1510, 1514, 1518, 1519, 1606, 2978, 2980, 2986, 3008, 3029, 3030, 3036, 3041, 3043, 3085, 3088, 3090, 3105, 3107, 3108, 3109, 3116, 3297, 3534, 3672
Zero-point energy: 833 kJ/mol
Entropy at 298.15 K (vibrations below 60 cm^-1 counted as 60): 524.4 J/(mol K)
Rotational constants (GHz): 1.127, 0.226, 0.217

36
CC(C)[C@@H]1CCO[C@H](NCc2c[nH]nn2)C1 C11H20N4O
C 1.2822 -0.5473 3.5117
C 1.1646 -1.4498 2.2872
C 2.3511 -2.4059 2.2256
C 0.9996 -0.6803 0.9682
C 2.1031 0.3365 0.6850
C 1.8340 1.0386 -0.6344
O 0.5678 1.6754 -0.6271
C -0.4963 0.7375 -0.4649
N -1.7512 1.4186 -0.5540
C -1.9868 2.0552 -1.8497
C -2.4237 1.0437 -2.8565
C -3.1145 -0.1274 -2.6744
N -3.2505 -0.6197 -3.9253
N -2.6834 0.1808 -4.8368
N -2.1774 1.1915 -4.1887
C -0.3568 0.0152 0.8625
H 2.2185 0.0113 3.4982
H 1.2732 -1.1471 4.4218
H 0.4631 0.1678 3.5782
H 0.2582 -2.0538 2.4034
H 3.2910 -1.8607 2.1311
H 2.4119 -3.0067 3.1331
H 2.2681 -3.0843 1.3759
H 1.0363 -1.4283 0.1650
H 2.1341 1.0885 1.4759
H 3.0816 -0.1459 0.6439
H 2.5653 1.8207 -0.8271
H 1.8774 0.3171 -1.4610
H -0.4408 0.0149 -1.2908
H -1.7951 2.1125 0.1809
H -1.1080 2.5759 -2.2357
H -2.7748 2.7962 -1.7154
H -3.4918 -0.6182 -1.7977
H -3.6914 -1.4693 -4.2277
H -0.4713 0.7557 1.6592
H -1.1674 -0.7090 0.9603

CN(C(=O)Nc1onnc1N(O)CCO)[C@@H]1CS1, C8H13N5O4S

Harmonic vibrations (cm^-1): 21, 32, 50, 56, 65, 92, 101, 128, 157, 175, 199, 218, 257, 264, 289, 321, 338, 364, 395, 412, 451, 464, 473, 491, 516, 537, 617, 636, 662, 674, 688, 723, 744, 761, 791, 805, 884, 896, 926, 949, 984, 989, 1007, 1047, 1087, 1110, 1112, 1118, 1135, 1155, 1173, 1190, 1198, 1244, 1262, 1288, 1339, 1370, 1390, 1403, 1407, 1431, 1442, 1455, 1458, 1476, 1494, 1507, 1512, 1513, 1526, 1570, 1704, 1732, 3002, 3025, 3043, 3100, 3104, 3121, 3147, 3162, 3184, 3242, 3531, 3585, 3800
Zero-point energy: 625 kJ/mol
Entropy at 298.15 K (vibrations below 60 cm^-1 counted as 60): 573.4 J/(mol K)
Rotational constants (GHz): 0.648, 0.219, 0.173

31
CN(C(=O)Nc1onnc1N(O)CCO)[C@@H]1CS1 C8H13N5O4S
C 0.1915 1.2660 -3.1059
N 0.6196 1.5282 -1.7406
C 0.4993 0.5182 -0.8242
O -0.1800 -0.4810 -1.0171
N 1.1715 0.7319 0.3636
C 1.2753 -0.2608 1.3243
O 2.5247 -0.4677 1.7749
N 2.4366 -1.4953 2.7429
N 1.2313 -1.8367 2.8403
C 0.4377 -1.1004 1.9922
N -0.9470 -1.2873 2.0375
O -1.6072 -0.2795 1.2915
C -1.3878 -2.6186 1.6122
C -2.8246 -2.8734 2.0177
O -3.7607 -2.1151 1.2777
C 1.3565 2.6964 -1.4292
C 1.8496 3.5902 -2.4885
S 3.1966 2.7157 -1.6400
H 1.0504 1.1037 -3.7578
H -0.4175 0.3701 -3.0926
H -0.3984 2.1011 -3.4757
H 1.9405 1.3842 0.3590
H -1.3513 -0.4417 0.3628
H -0.7372 -3.3298 2.1214
H -1.2636 -2.7342 0.5287
H -3.0605 -3.9197 1.8294
H -2.9246 -2.6854 3.0905
H -3.4716 -1.1994 1.3282
H 1.0482 3.1712 -0.5069
H 1.8012 4.6527 -2.3001
H 1.7013 3.2966 -3.5164